Calculated forces (±0.009 eV/Å), one bond to hydrogen stretched or pressed. Atoms in the order of the SMILES, hydrogens last

molecule,bond,relaxed length (Å),length (Å),"force on H, away from its neighbour (eV/Å)",energy above the relaxed shape (eV)
N#C[C@H]1C[C@@H]1/C=C/N,C7–H14,1.082,0.953,6.665,0.381